Tautomers, computed (gas phase, 298.15 K, ±0.4 kcal/mol)

tautomer A,tautomer B,ΔH (A to B) (kcal/mol),ΔG (A to B) (kcal/mol)
COC(O)=CB(C)C,COC(=O)CB(C)C,-17.5,-19.1
N#Cc1cc[nH]c(=O)c1,N#Cc1ccnc(O)c1,-1.2,-1.0
C=C1C=NC(N(C)C)=CN1,Cc1cnc(N(C)C)cn1,-26.9,-27.8